**Conformers, calculated (isolated molecules, atoms numbered as in the SMILES, hydrogens last, machine-learned potential, ±0.4 kJ/mol)**

C(=C/[C@@H]1CO1)/C=C/c1ccco1

conformer: shape | energy above the lowest (kJ/mol)
1: C1-C2-C3-C4 -150°; C2-C1-C6-C7 179°; C6-C7-C8-C9 -180° | 0.0
2: C1-C2-C3-C4 72°; C2-C1-C6-C7 179°; C6-C7-C8-C9 -3° | 9.1
3: C1-C2-C3-C4 134°; C2-C1-C6-C7 178°; C6-C7-C8-C9 180° | 10.7
4: C1-C2-C3-C4 -79°; C2-C1-C6-C7 -179°; C6-C7-C8-C9 -1° | 12.6
5: C1-C2-C3-C4 174°; C2-C1-C6-C7 -36°; C6-C7-C8-C9 179° | 13.3

C(/C=C/Oc1ccccc1)=C\Cc1ccccc1

1: C11-C1-C2-C3 -179°; C2-C3-O4-C5 151°; C3-O4-C5-C6 -26°; C1-C11-C12-C13 2°; C11-C12-C13-C14 90° | 0.0
2: C11-C1-C2-C3 -180°; C2-C3-O4-C5 151°; C3-O4-C5-C6 -25°; C1-C11-C12-C13 119°; C11-C12-C13-C14 -65° | 1.2
3: C11-C1-C2-C3 179°; C2-C3-O4-C5 3°; C3-O4-C5-C6 85°; C1-C11-C12-C13 -1°; C11-C12-C13-C14 89° | 3.1
4: C11-C1-C2-C3 -180°; C2-C3-O4-C5 -1°; C3-O4-C5-C6 95°; C1-C11-C12-C13 119°; C11-C12-C13-C14 -58° | 3.6
5: C11-C1-C2-C3 179°; C2-C3-O4-C5 0°; C3-O4-C5-C6 90°; C1-C11-C12-C13 116°; C11-C12-C13-C14 119° | 3.6

C(=C/Oc1ccccc1)/C=C/Cc1ccccc1

1: C1-C2-O3-C4 154°; C2-O3-C4-C5 -27°; C2-C1-C10-C11 179°; C10-C11-C12-C13 -118°; C11-C12-C13-C14 64° | 0.0
2: C1-C2-O3-C4 -150°; C2-O3-C4-C5 -156°; C2-C1-C10-C11 180°; C10-C11-C12-C13 118°; C11-C12-C13-C14 117° | 0.1
3: C1-C2-O3-C4 -149°; C2-O3-C4-C5 30°; C2-C1-C10-C11 180°; C10-C11-C12-C13 116°; C11-C12-C13-C14 117° | 0.1
4: C1-C2-O3-C4 -153°; C2-O3-C4-C5 29°; C2-C1-C10-C11 -177°; C10-C11-C12-C13 2°; C11-C12-C13-C14 89° | 0.2
5: C1-C2-O3-C4 152°; C2-O3-C4-C5 152°; C2-C1-C10-C11 178°; C10-C11-C12-C13 119°; C11-C12-C13-C14 103° | 0.4

C(/C=C/c1ccccc1)=C\Oc1ccccc1

1: C10-C1-C2-C3 -179°; C2-C3-C4-C5 7°; C1-C10-O11-C12 155°; C10-O11-C12-C13 154° | 0.0
2: C10-C1-C2-C3 178°; C2-C3-C4-C5 -8°; C1-C10-O11-C12 147°; C10-O11-C12-C13 155° | 0.2
3: C10-C1-C2-C3 -178°; C2-C3-C4-C5 -167°; C1-C10-O11-C12 155°; C10-O11-C12-C13 152° | 0.2
4: C10-C1-C2-C3 179°; C2-C3-C4-C5 178°; C1-C10-O11-C12 -1°; C10-O11-C12-C13 93° | 2.5